Bond dissociation enthalpies of CC(C)(C)c1ccnc(C(=O)O)n1 (computed, gas phase, 298.15 K, ±2 kJ/mol)

{"bond": "C-C", "radicals_formed": "methyl radical ([CH3]) + C[C](C)c1ccnc(C(=O)O)n1", "bond_dissociation_enthalpy_kj_per_mol": 317.8}
{"bond": "C-C", "radicals_formed": "tert-butyl radical (C[C](C)C) + O=C(O)c1n[c]ccn1", "bond_dissociation_enthalpy_kj_per_mol": 412.1}
{"bond": "C-C", "radicals_formed": "CC(C)(C)c1ccn[c]n1 + O=[C]O", "bond_dissociation_enthalpy_kj_per_mol": 415.2}
{"bond": "C-H", "radicals_formed": "[CH2]C(C)(C)c1ccnc(C(=O)O)n1 + hydrogen atom ([H])", "bond_dissociation_enthalpy_kj_per_mol": 428.8}
{"bond": "C-H", "radicals_formed": "CC(C)(C)c1c[c]nc(C(=O)O)n1 + hydrogen atom ([H])", "bond_dissociation_enthalpy_kj_per_mol": 452.0}
{"bond": "C-O", "radicals_formed": "CC(C)(C)c1ccnc([C]=O)n1 + hydroxyl radical ([OH])", "bond_dissociation_enthalpy_kj_per_mol": 461.5}
{"bond": "O-H", "radicals_formed": "CC(C)(C)c1ccnc(C([O])=O)n1 + hydrogen atom ([H])", "bond_dissociation_enthalpy_kj_per_mol": 461.8}
{"bond": "C-H", "radicals_formed": "CC(C)(C)c1[c]cnc(C(=O)O)n1 + hydrogen atom ([H])", "bond_dissociation_enthalpy_kj_per_mol": 476.8}